Electron affinities of radicals (computed, gas phase, 298.15 K, from a machine-learned potential, ±1.9 kJ/mol)

radical	anion	electron affinity (kJ/mol)
[NH]c1cccc(O)c1	[NH-]c1cccc(O)c1	165.2
Nc1cccc([O])c1	Nc1cccc([O-])c1	211.0
[NH]c1cccc(S)c1	[NH-]c1cccc(S)c1	180.0
Nc1cccc([S])c1	Nc1cccc([S-])c1	221.4
[NH]c1cccc([N+](=O)[O-])c1	[NH-]c1cccc([N+](=O)[O-])c1	223.8
[NH]c1cccc([SiH3])c1	[NH-]c1cccc([SiH3])c1	178.5
[O]C(=O)Cc1cccc([N+](=O)[O-])c1	O=C([O-])Cc1cccc([N+](=O)[O-])c1	380.0
O=C(O)[CH]c1cccc([N+](=O)[O-])c1	O=C(O)[CH-]c1cccc([N+](=O)[O-])c1	253.4
[O]C(=O)c1cccc(-c2ccccc2)c1	O=C([O-])c1cccc(-c2ccccc2)c1	355.3